Bond dissociation enthalpies, calculated (gas phase, 298.15 K, some bonds left out, machine-learned potential, ±0.02 eV)

Cc1ncc(C(N)=O)s1:

| bond | radicals formed | bond dissociation enthalpy (eV) |
| --- | --- | --- |
| C-H | [CH2]c1ncc(C(N)=O)s1 + hydrogen atom, [H] | 3.842 |
| C-N | Cc1ncc([C]=O)s1 + amino radical, [NH2] | 4.209 |
| C-C | methyl radical, [CH3] + NC(=O)c1cn[c]s1 | 4.552 |
| C-C | Cc1nc[c]s1 + N[C]=O | 4.586 |
| N-H | Cc1ncc(C([NH])=O)s1 + hydrogen atom, [H] | 4.798 |

Cc1ncc(F)cc1N:

| bond | radicals formed | bond dissociation enthalpy (eV) |
| --- | --- | --- |
| C-H | [CH2]c1ncc(F)cc1N + hydrogen atom, [H] | 3.925 |
| N-H | Cc1ncc(F)cc1[NH] + hydrogen atom, [H] | 3.959 |
| C-C | methyl radical, [CH3] + Nc1[c]ncc(F)c1 | 4.345 |
| C-N | Cc1[c]cc(F)cn1 + amino radical, [NH2] | 4.535 |
| C-H | Cc1n[c]c(F)cc1N + hydrogen atom, [H] | 4.727 |
| C-H | Cc1ncc(F)[c]c1N + hydrogen atom, [H] | 5.001 |
| C-F | Cc1nc[c]cc1N + fluorine atom, [F] | 5.443 |